Tautomeric equilibria, computed (isolated molecules, 298.15 K, ±0.5 kcal/mol)

tautomer A	tautomer B	ΔH (A to B) (kcal/mol)	ΔG (A to B) (kcal/mol)
C=CCC(C=C)OC(C)=O	C=CCC(C=C)OC(=C)O	26.3	26.6